Calculated conformers (gas phase, atoms numbered as in the SMILES, hydrogens last, ±0.004 eV)

CS[C@@H]1[C@@H]2C[C@@H]3[C@@H]([C@H](O)CN4CCCC4)CSC[C@@]312

conformer: shape | relative energy (eV)
- 1: C1-S2-C3-C4 179°; C6-C7-C8-O9 -170°; C7-C8-O9-H30 -158°; C7-C8-C10-N11 173°; C8-C10-N11-C12 73°; hydrogen bond O9-H···N11 2.13 Å | 0.000
- 2: C1-S2-C3-C4 -71°; C6-C7-C8-O9 56°; C7-C8-O9-H30 34°; C7-C8-C10-N11 -163°; C8-C10-N11-C12 170° | 0.004
- 3: C1-S2-C3-C4 178°; C6-C7-C8-O9 60°; C7-C8-O9-H30 -156°; C7-C8-C10-N11 174°; C8-C10-N11-C12 75°; hydrogen bond O9-H···N11 2.15 Å | 0.042
- 4: C1-S2-C3-C4 -68°; C6-C7-C8-O9 55°; C7-C8-O9-H30 34°; C7-C8-C10-N11 -86°; C8-C10-N11-C12 77° | 0.044
- 5: C1-S2-C3-C4 -70°; C6-C7-C8-O9 -53°; C7-C8-O9-H30 -57°; C7-C8-C10-N11 41°; C8-C10-N11-C12 69° | 0.063

CS[C@@H]1[C@@H]2CCNC[C@@H]2[C@H]2CCCN[C@H]21

- 1: C1-S2-C3-C4 -170°; C3 on C4 equatorial; C10 on C9 axial; C9 on C10 axial; C3 on C15 equatorial | 0.000
- 2: C1-S2-C3-C4 -70°; C3 on C4 equatorial; C10 on C9 axial; C9 on C10 axial; C3 on C15 equatorial | 0.050
- 3: C1-S2-C3-C4 -71° | 0.115
- 4: C1-S2-C3-C4 77°; C3 on C4 equatorial; C10 on C9 axial; C9 on C10 axial; C3 on C15 equatorial | 0.132
- 5: C1-S2-C3-C4 -146° | 0.142

CS[C@@H]1[C@@H]2CCNC[C@H]2[C@@H]2CCCN[C@@H]21

- 1: C1-S2-C3-C4 -92°; C3 on C4 equatorial; C10 on C9 equatorial; C9 on C10 axial; C3 on C15 equatorial | 0.000
- 2: C1-S2-C3-C4 57°; C3 on C4 equatorial; C10 on C9 equatorial; C9 on C10 axial; C3 on C15 equatorial | 0.058
- 3: C1-S2-C3-C4 -162° | 0.086
- 4: C1-S2-C3-C4 -87° | 0.096
- 5: C1-S2-C3-C4 58° | 0.097

CS[C@@H]1[C@@H]2CCNC[C@H]2[C@@H]2CCCN[C@H]21

- 1: C1-S2-C3-C4 -85°; C3 on C4 equatorial; C10 on C9 equatorial; C9 on C10 equatorial; C3 on C15 equatorial | 0.000
- 2: C1-S2-C3-C4 175°; C3 on C4 equatorial; C10 on C9 equatorial; C9 on C10 equatorial; C3 on C15 equatorial | 0.028
- 3: C1-S2-C3-C4 71°; C3 on C4 equatorial; C10 on C9 equatorial; C9 on C10 equatorial; C3 on C15 equatorial | 0.048
- 4: C1-S2-C3-C4 -83°; C3 on C4 equatorial; C10 on C9 equatorial; C9 on C10 equatorial; C3 on C15 equatorial | 0.091
- 5: C1-S2-C3-C4 71°; C3 on C4 equatorial; C10 on C9 equatorial; C9 on C10 equatorial; C3 on C15 equatorial | 0.107